**Geometry (computed, gas phase, Å, at the energy minimum)**

CCNC[Si@](C)(c1occ(CCO)c1N)[C@H](C=O)C(C)(F)F, C14H24F2N2O3Si:

Rotational constants (GHz): 0.413, 0.137, 0.127

46
CCNC[Si@](C)(c1occ(CCO)c1N)[C@H](C=O)C(C)(F)F
C 1.31 -0.72 -5.31
C 0.95 -1.41 -4.02
N 1.13 -0.52 -2.89
C 0.88 -1.15 -1.59
Si 0.90 0.14 -0.24
C 2.66 0.59 0.19
C 0.06 -0.44 1.29
O 0.86 -0.85 2.36
C 0.04 -1.22 3.36
C -1.27 -1.07 3.02
C -2.50 -1.33 3.82
C -2.25 -1.47 5.31
O -1.40 -2.56 5.64
C -1.25 -0.57 1.67
N -2.39 -0.21 0.96
C -0.16 1.60 -0.93
C -0.96 1.10 -2.10
O -1.84 0.28 -1.97
C 0.57 2.89 -1.26
C 1.09 3.68 -0.09
F -0.28 3.71 -1.97
F 1.61 2.63 -2.12
H 0.71 0.19 -5.44
H 2.36 -0.43 -5.32
H 1.13 -1.37 -6.17
H 1.53 -2.34 -3.91
H -0.11 -1.71 -4.03
H 2.06 -0.12 -2.91
H -0.13 -1.58 -1.62
H 1.56 -1.98 -1.37
H 2.73 1.21 1.08
H 3.16 1.11 -0.64
H 3.20 -0.33 0.39
H 0.50 -1.58 4.26
H -3.01 -2.23 3.46
H -3.20 -0.50 3.67
H -3.21 -1.56 5.84
H -1.75 -0.58 5.69
H -1.82 -3.37 5.34
H -2.28 -0.17 -0.05
H -3.21 -0.74 1.22
H -0.88 1.82 -0.14
H -0.73 1.52 -3.09
H 1.56 4.58 -0.46
H 0.26 3.95 0.56
H 1.81 3.09 0.48

C=CO[C@H](/C=C/C)C(F)F, C7H10F2O:

Rotational constants (GHz): 1.464, 1.008, 0.663

20
C=CO[C@H](/C=C/C)C(F)F
C 1.45 -0.09 -2.13
C 1.26 1.08 -1.52
O 0.92 1.30 -0.22
C 0.90 0.18 0.64
C -0.39 -0.60 0.59
C -1.45 -0.24 -0.12
C -2.73 -1.01 -0.16
C 1.11 0.77 2.03
F 2.35 1.30 2.12
F 1.03 -0.22 2.95
H 1.74 -0.07 -3.17
H 1.32 -1.04 -1.64
H 1.36 2.02 -2.03
H 1.75 -0.47 0.44
H -0.41 -1.50 1.19
H -1.40 0.67 -0.71
H -3.57 -0.39 0.17
H -2.95 -1.33 -1.18
H -2.68 -1.89 0.47
H 0.38 1.54 2.27

C=CO[C@H](/C=C\C)C(F)F, C7H10F2O:

Rotational constants (GHz): 1.355, 1.220, 0.740

20
C=CO[C@H](/C=C\C)C(F)F
C -2.45 0.57 0.44
C -2.38 -0.72 0.11
O -1.26 -1.46 -0.10
C -0.02 -0.82 0.10
C 0.33 0.07 -1.06
C 1.04 1.20 -1.00
C 1.62 1.83 0.23
C 0.98 -1.95 0.25
F 0.67 -2.69 1.34
F 2.21 -1.43 0.45
H -3.43 1.00 0.59
H -1.59 1.21 0.56
H -3.26 -1.32 -0.03
H -0.03 -0.28 1.05
H -0.02 -0.29 -2.02
H 1.23 1.71 -1.93
H 1.27 1.36 1.15
H 2.70 1.75 0.22
H 1.37 2.89 0.26
H 1.01 -2.61 -0.62

CO/C=C/CF, C4H7FO:

Rotational constants (GHz): 11.013, 1.519, 1.439

13
CO/C=C/CF
C -0.53 2.04 -0.57
O -0.80 0.87 -1.32
C -0.37 -0.29 -0.77
C 0.29 -0.46 0.37
C 0.69 -1.82 0.81
F -0.03 -2.20 1.94
H -0.93 2.87 -1.14
H -1.01 2.00 0.41
H 0.55 2.17 -0.44
H -0.64 -1.13 -1.40
H 0.55 0.37 1.02
H 1.74 -1.87 1.08
H 0.48 -2.55 0.03

CC(C)(C)c1cccc2c1CCCC2, C14H20:

Rotational constants (GHz): 1.076, 0.568, 0.412

34
CC(C)(C)c1cccc2c1CCCC2
C -1.81 1.51 2.35
C -1.24 0.34 1.54
C -0.43 -0.49 2.55
C -2.45 -0.45 1.02
C -0.38 0.83 0.36
C -0.38 2.20 0.06
C 0.34 2.73 -1.00
C 1.09 1.89 -1.79
C 1.12 0.52 -1.54
C 0.40 -0.03 -0.46
C 0.52 -1.52 -0.20
C 0.96 -2.32 -1.42
C 2.23 -1.73 -1.99
C 1.93 -0.33 -2.50
H -2.39 1.11 3.19
H -1.02 2.14 2.77
H -2.48 2.13 1.76
H -1.02 -0.64 3.45
H -0.16 -1.48 2.17
H 0.49 0.02 2.82
H -2.17 -1.30 0.41
H -3.09 0.20 0.42
H -3.04 -0.82 1.87
H -0.96 2.88 0.67
H 0.32 3.79 -1.19
H 1.66 2.28 -2.62
H -0.42 -1.92 0.17
H 1.26 -1.67 0.59
H 0.18 -2.31 -2.18
H 1.11 -3.36 -1.12
H 2.64 -2.34 -2.79
H 2.99 -1.68 -1.20
H 1.36 -0.42 -3.43
H 2.85 0.20 -2.75